## Isomers (computed, isolated molecules, 298.15 K, ±0.009 eV)

### C10H15F4NO2

isomer	enthalpy above the lowest of these (eV)
O=C[C@H]1C[C@H](C(F)F)C[C@H](CO)N(C(F)F)C1	0.170
O=C[C@H]1C[C@H](C(F)F)C[C@@H](CO)N(C(F)F)C1	0.109
O=C[C@H]1C[C@@H](C(F)F)C[C@H](CO)N(C(F)F)C1	0.102
O=C[C@H]1C[C@@H](C(F)F)C[C@@H](CO)N(C(F)F)C1	0.000

### C7H8O2

isomer	enthalpy above the lowest of these (eV)
C#C[C@H](/C=C/O)OC=C	0.051
C#C[C@H](/C=C\O)OC=C	0.000

### C6H8N2O2

isomer	enthalpy above the lowest of these (eV)
C/N=C(/C#N)CC(=O)OC	0.152
C/N=C(\C#N)CC(=O)OC	0.000